## Reaction enthalpies from bond strengths, calculated (gas phase, 298.15 K, bond dissociation enthalpies in kJ/mol, ±2 kJ/mol)

COc1cscc1C + hydrogen chloride (Cl) → chloromethane (CCl) + COc1ccsc1; broken C-C in COc1cscc1C 452.2, Cl-H in hydrogen chloride (Cl) 431.1; formed C-Cl in chloromethane (CCl) 349.7, C-H in COc1ccsc1 488.3; ΔH 883.3 - 838.0 = 45.3 kJ/mol